Calculated bonds broken and formed (isolated molecules, 298.15 K, bond dissociation enthalpies in kJ/mol, ±2 kJ/mol):

CS(=O)(=O)c1cscc1N + ClCl -> NCl + CS(=O)(=O)c1cscc1Cl: ΔH 38.1 kJ/mol
  broken: N-C in CS(=O)(=O)c1cscc1N 460.4, Cl-Cl in ClCl 242.0
  formed: N-Cl in NCl 256.4, C-Cl in CS(=O)(=O)c1cscc1Cl 407.9